**Electron affinities of radicals, calculated (isolated molecules, 298.15 K, ±0.03 eV)**

radical: anion, electron affinity (eV)
[CH2]C(=O)NC1CN(S(C)(=O)=O)CCO1: [CH2-]C(=O)NC1CN(S(C)(=O)=O)CCO1, 2.092
[CH2]S(=O)(=O)N1CCOC(NC(C)=O)C1: [CH2-]S(=O)(=O)N1CCOC(NC(C)=O)C1, 2.651
CC(=O)[N]C1CN(S(C)(=O)=O)CCO1: CC(=O)[N-]C1CN(S(C)(=O)=O)CCO1, 3.376